**Reaction enthalpies from bond strengths, computed (gas phase, 298.15 K, bond dissociation enthalpies in kJ/mol, ±2 kJ/mol)**

Cc1ncc(C(N)=O)s1 + hydrogen chloride (Cl) → chloromethane (CCl) + NC(=O)c1cncs1
Broken: C-C in Cc1ncc(C(N)=O)s1 439.2, Cl-H in hydrogen chloride (Cl) 431.1
Formed: C-Cl in chloromethane (CCl) 349.7, C-H in NC(=O)c1cncs1 467.4
ΔH = 870.3 - 817.1 = 53.2 kJ/mol